**Bonds broken and formed, calculated (isolated molecules, 298.15 K, bond dissociation enthalpies in kJ/mol, ±2 kJ/mol)**

CC(C)C1COC(F)C1 + methane (C) → CC(C)(C)C1COC(F)C1 + hydrogen ([H][H])
Broken: C-H in CC(C)C1COC(F)C1 410, C-H in methane (C) 438
Formed: C-C in CC(C)(C)C1COC(F)C1 364, H-H in hydrogen ([H][H]) 435
ΔH = 848 - 799 = 49 kJ/mol